Heats of reaction, calculated (isolated molecules, 298.15 K, ±0.7 kcal/mol)

{"reaction": "N#CC=CC(C=O)c1ccc(C#N)cc1 + hydrogen ([H][H]) → N#CCCC(C=O)c1ccc(C#N)cc1", "delta_h_kcal_per_mol": -30.4, "gibbs_energy_of_reaction_kcal_per_mol": -21.5}
{"reaction": "N#CC=CC(C=O)c1ccc(C#N)cc1 + chlorine (ClCl) → N#CC=CC(C=O)c1ccc(C#N)c(Cl)c1 + hydrogen chloride (Cl)", "delta_h_kcal_per_mol": -26.9, "gibbs_energy_of_reaction_kcal_per_mol": -26.1}
{"reaction": "N#CC=CC(C=O)c1ccc(C#N)cc1 + hydrogen peroxide (OO) → N#CC=CC(C(=O)O)c1ccc(C#N)cc1 + water (O)", "delta_h_kcal_per_mol": -88.0, "gibbs_energy_of_reaction_kcal_per_mol": -86.4}
{"reaction": "N#CC=CC(C=O)c1ccc(C#N)cc1 + methanol (CO) → COC(O)C(C=CC#N)c1ccc(C#N)cc1", "delta_h_kcal_per_mol": -12.8, "gibbs_energy_of_reaction_kcal_per_mol": 0.1}
{"reaction": "N#CC=CC(C=O)c1ccc(C#N)cc1 + water (O) → N#Cc1ccc(C(C=O)CC(O)C#N)cc1", "delta_h_kcal_per_mol": -6.8, "gibbs_energy_of_reaction_kcal_per_mol": 5.0}
{"reaction": "N#CC=CC(C=O)c1ccc(C#N)cc1 + nitric acid (O[N+](=O)[O-]) → N#CC=CC(C=O)c1ccc(C#N)cc1[N+](=O)[O-] + water (O)", "delta_h_kcal_per_mol": -23.8, "gibbs_energy_of_reaction_kcal_per_mol": -21.7}
{"reaction": "N#CC=CC(C=O)c1ccc(C#N)cc1 + hydrogen chloride (Cl) → N#CCC(Cl)C(C=O)c1ccc(C#N)cc1", "delta_h_kcal_per_mol": -13.6, "gibbs_energy_of_reaction_kcal_per_mol": -2.4}
{"reaction": "N#CC=CC(C=O)c1ccc(C#N)cc1 + hydroxylamine (NO) → N#CC=CC(C=NO)c1ccc(C#N)cc1 + water (O)", "delta_h_kcal_per_mol": -12.3, "gibbs_energy_of_reaction_kcal_per_mol": -10.9}
{"reaction": "C#CC=CCOCC=C + bromine (BrBr) → C#CC=CCOCC(Br)CBr", "delta_h_kcal_per_mol": -29.1, "gibbs_energy_of_reaction_kcal_per_mol": -17.2}
{"reaction": "C#CC=CCOCC=C + hydrogen chloride (Cl) → C#CCC(Cl)COCC=C", "delta_h_kcal_per_mol": -13.6, "gibbs_energy_of_reaction_kcal_per_mol": -2.9}
{"reaction": "C#CC=CCOCC=C + chlorine (ClCl) → C#CC=CCOC(Cl)C=C + hydrogen chloride (Cl)", "delta_h_kcal_per_mol": -33.3, "gibbs_energy_of_reaction_kcal_per_mol": -32.4}
{"reaction": "C#CC=CCOCC=C + hydrogen ([H][H]) → C#CC=CCOCCC", "delta_h_kcal_per_mol": -31.4, "gibbs_energy_of_reaction_kcal_per_mol": -23.2}
{"reaction": "C#CC=CCOCC=C + hydrogen chloride (Cl) → C#CC=CCOCCCCl", "delta_h_kcal_per_mol": -16.2, "gibbs_energy_of_reaction_kcal_per_mol": -5.3}
{"reaction": "C#CC=CCOCC=C + hydrogen ([H][H]) → C=CC=CCOCC=C", "delta_h_kcal_per_mol": -42.3, "gibbs_energy_of_reaction_kcal_per_mol": -33.6}
{"reaction": "C#CC=CCOCC=C + chlorine (ClCl) → C#CC=CC(Cl)OCC=C + hydrogen chloride (Cl)", "delta_h_kcal_per_mol": -33.2, "gibbs_energy_of_reaction_kcal_per_mol": -32.4}
{"reaction": "C#CC=CCOCC=C + water (O) → C#CCC(O)COCC=C", "delta_h_kcal_per_mol": -10.4, "gibbs_energy_of_reaction_kcal_per_mol": 0.6}
{"reaction": "CSCNC(=O)c1cccc(F)c1 + chlorine (ClCl) → CSCNC(=O)c1cccc(F)c1Cl + hydrogen chloride (Cl)", "delta_h_kcal_per_mol": -24.6, "gibbs_energy_of_reaction_kcal_per_mol": -23.9}
{"reaction": "CSCNC(=O)c1cccc(F)c1 + methane (C) → CSCNC=O + Cc1cccc(F)c1", "delta_h_kcal_per_mol": 8.0, "gibbs_energy_of_reaction_kcal_per_mol": 4.5}
{"reaction": "CSCNC(=O)c1cccc(F)c1 + chlorine (ClCl) → CSCNC(=O)c1cc(F)ccc1Cl + hydrogen chloride (Cl)", "delta_h_kcal_per_mol": -26.5, "gibbs_energy_of_reaction_kcal_per_mol": -25.8}
{"reaction": "CSCNC(=O)c1cccc(F)c1 + nitric acid (O[N+](=O)[O-]) → CSCNC(=O)c1cc(F)cc([N+](=O)[O-])c1 + water (O)", "delta_h_kcal_per_mol": -28.3, "gibbs_energy_of_reaction_kcal_per_mol": -26.9}
{"reaction": "CSCNC(=O)c1cccc(F)c1 + water (O) → CSCN + O=C(O)c1cccc(F)c1", "delta_h_kcal_per_mol": 5.1, "gibbs_energy_of_reaction_kcal_per_mol": 3.2}
{"reaction": "CSCNC(=O)c1cccc(F)c1 + hydrogen peroxide (OO) → CS(=O)CNC(=O)c1cccc(F)c1 + water (O)", "delta_h_kcal_per_mol": -53.3, "gibbs_energy_of_reaction_kcal_per_mol": -51.6}
{"reaction": "CSCNC(=O)c1cccc(F)c1 + nitric acid (O[N+](=O)[O-]) → CSCNC(=O)c1cccc(F)c1[N+](=O)[O-] + water (O)", "delta_h_kcal_per_mol": -20.1, "gibbs_energy_of_reaction_kcal_per_mol": -18.7}
{"reaction": "CSCNC(=O)c1cccc(F)c1 + chlorine (ClCl) → O=C(NCSCCl)c1cccc(F)c1 + hydrogen chloride (Cl)", "delta_h_kcal_per_mol": -26.2, "gibbs_energy_of_reaction_kcal_per_mol": -25.2}
{"reaction": "CCCNC(=O)NCCC + chlorine (ClCl) → CCCNC(=O)NCC(C)Cl + hydrogen chloride (Cl)", "delta_h_kcal_per_mol": -33.3, "gibbs_energy_of_reaction_kcal_per_mol": -32.7}
{"reaction": "CCCNC(=O)NCCC + chlorine (ClCl) → CCCNC(=O)NCCCCl + hydrogen chloride (Cl)", "delta_h_kcal_per_mol": -28.6, "gibbs_energy_of_reaction_kcal_per_mol": -27.9}
{"reaction": "CCCNC(=O)NCCC + methane (C) → ethane (CC) + CCCNC(=O)NCC", "delta_h_kcal_per_mol": 2.8, "gibbs_energy_of_reaction_kcal_per_mol": 1.5}
{"reaction": "CCCNC(=O)NCCC + water (O) → CCCN + CCCNC(=O)O", "delta_h_kcal_per_mol": 3.7, "gibbs_energy_of_reaction_kcal_per_mol": 1.5}
{"reaction": "CC(=O)NCC(O)CNC(C)=O + chlorine (ClCl) → CC(=O)NCC(O)C(Cl)NC(C)=O + hydrogen chloride (Cl)", "delta_h_kcal_per_mol": -29.4, "gibbs_energy_of_reaction_kcal_per_mol": -27.3}
{"reaction": "CC(=O)NCC(O)CNC(C)=O → CC(=O)NCC(=O)CNC(C)=O + hydrogen ([H][H])", "delta_h_kcal_per_mol": 19.3, "gibbs_energy_of_reaction_kcal_per_mol": 9.2}
{"reaction": "CC(=O)NCC(O)CNC(C)=O + methane (C) → CC(=O)NCC(C)O + N-methylacetamide (CNC(C)=O)", "delta_h_kcal_per_mol": 8.7, "gibbs_energy_of_reaction_kcal_per_mol": 5.3}
{"reaction": "CC(=O)NCC(O)CNC(C)=O → CC(=O)NC=CCNC(C)=O + water (O)", "delta_h_kcal_per_mol": 9.1, "gibbs_energy_of_reaction_kcal_per_mol": -2.0}
{"reaction": "CC(=O)NCC(O)CNC(C)=O + chlorine (ClCl) → CC(=O)NCC(O)CNC(=O)CCl + hydrogen chloride (Cl)", "delta_h_kcal_per_mol": -24.7, "gibbs_energy_of_reaction_kcal_per_mol": -22.4}
{"reaction": "C#Cc1ccnc(C#N)n1 + water (O) → C#Cc1ccnc(C(N)=O)n1", "delta_h_kcal_per_mol": -22.5, "gibbs_energy_of_reaction_kcal_per_mol": -11.2}
{"reaction": "C#Cc1ccnc(C#N)n1 + nitric acid (O[N+](=O)[O-]) → C#Cc1nc(C#N)ncc1[N+](=O)[O-] + water (O)", "delta_h_kcal_per_mol": -19.8, "gibbs_energy_of_reaction_kcal_per_mol": -18.6}
{"reaction": "C#Cc1ccnc(C#N)n1 + chlorine (ClCl) → C#Cc1nc(C#N)ncc1Cl + hydrogen chloride (Cl)", "delta_h_kcal_per_mol": -26.2, "gibbs_energy_of_reaction_kcal_per_mol": -25.8}
{"reaction": "C#Cc1ccnc(C#N)n1 + nitric acid (O[N+](=O)[O-]) → C#Cc1cc([N+](=O)[O-])nc(C#N)n1 + water (O)", "delta_h_kcal_per_mol": -23.4, "gibbs_energy_of_reaction_kcal_per_mol": -22.2}
{"reaction": "C#Cc1ccnc(C#N)n1 + methane (C) → C#Cc1ccnc(C)n1 + hydrogen cyanide (C#N)", "delta_h_kcal_per_mol": -0.1, "gibbs_energy_of_reaction_kcal_per_mol": -1.1}
{"reaction": "C#Cc1ccnc(C#N)n1 + hydrogen ([H][H]) → C=Cc1ccnc(C#N)n1", "delta_h_kcal_per_mol": -46.0, "gibbs_energy_of_reaction_kcal_per_mol": -37.1}
{"reaction": "C#Cc1ccnc(C#N)n1 + chlorine (ClCl) → C#Cc1cc(Cl)nc(C#N)n1 + hydrogen chloride (Cl)", "delta_h_kcal_per_mol": -29.2, "gibbs_energy_of_reaction_kcal_per_mol": -28.7}